Calculated acidities (isolated molecules, 298.15 K, ±0.02 eV)

**NC(=O)CC#CCCl**

ion formed	atom	deprotonation enthalpy (eV)
[NH-]C(=O)CC#CCCl	N	15.417

**NC(=O)CC#CCO**

ion formed	atom	deprotonation enthalpy (eV)
NC(=O)[CH-]C#CCO	C	15.184
[NH-]C(=O)CC#CCO	N	15.296
NC(=O)CC#CC[O-]	O	15.364

**NC(=O)CC#CC[N+](=O)[O-]**

ion formed	atom	deprotonation enthalpy (eV)
NC(=O)CC#C[CH-][N+](=O)[O-]	C	14.295
NC(=O)[CH-]C#CC[N+](=O)[O-]	C	15.185
[NH-]C(=O)CC#CC[N+](=O)[O-]	N	15.342

**NC(=O)CC#CCc1ccccc1**

ion formed	atom	deprotonation enthalpy (eV)
[NH-]C(=O)CC#CCc1ccccc1	N	15.397
NC(=O)[CH-]C#CCc1ccccc1	C	15.420

**NCC#CCC(=O)O**

ion formed	atom	deprotonation enthalpy (eV)
NCC#CCC(=O)[O-]	O	14.695
NCC#C[CH-]C(=O)O	C	15.173
[NH-]CC#CCC(=O)O	N	16.644

**NCC#CCC(N)=O**

ion formed	atom	deprotonation enthalpy (eV)
NCC#C[CH-]C(N)=O	C	15.378
[NH-]C(=O)CC#CCN	N	15.479

**NCC#CCC1CC1**

ion formed	atom	deprotonation enthalpy (eV)
[NH-]CC#CCC1CC1	N	16.997

**NCC#CCCO**

ion formed	atom	deprotonation enthalpy (eV)
NCC#CCC[O-]	O	16.115
[NH-]CC#CCCO	N	16.545

**NCC#CCN**

ion formed	atom	deprotonation enthalpy (eV)
[NH-]CC#CCN	N	16.967

**NCC#CCc1ccccc1**

ion formed	atom	deprotonation enthalpy (eV)
[NH-]CC#CCc1ccccc1	N	16.842

**NCCC#CCBr**

ion formed	atom	deprotonation enthalpy (eV)
[NH-]CCC#CCBr	N	16.828

**NCCC#CCC=O**

ion formed	atom	deprotonation enthalpy (eV)
NCCC#C[CH-]C=O	C	15.005
[NH-]CCC#CCC=O	N	16.874